**Bond strengths (calculated, isolated molecules, 298.15 K, some bonds left out, ±0.4 kcal/mol)**

COc1nnc(SC)s1

bond: radicals formed | bond dissociation enthalpy (kcal/mol)
C-O: [CH3] + CSc1nnc([O])s1 | 57.9
C-S: COc1nnc([S])s1 + [CH3] | 68.3
C-S: COc1nn[c]s1 + C[S] | 88.2
C-H: [CH2]Sc1nnc(OC)s1 + [H] | 96.0
C-H: [CH2]Oc1nnc(SC)s1 + [H] | 100.1
C-O: C[O] + CSc1nn[c]s1 | 104.9

COc1nnc[nH]1

C-O: [CH3] + [O]c1nnc[nH]1 | 62.0
N-H: COC1=NN=C[N]1 + [H] | 93.0
C-H: [CH2]Oc1nnc[nH]1 + [H] | 100.0
C-O: C[O] + [c]1nnc[nH]1 | 111.1
C-H: COc1nn[c][nH]1 + [H] | 118.0

COc1nnccc1C

C-O: [CH3] + Cc1ccnnc1[O] | 75.2
C-H: [CH2]c1ccnnc1OC + [H] | 90.1
C-H: [CH2]Oc1nnccc1C + [H] | 99.1
C-C: COc1[c]ccnn1 + [CH3] | 105.2
C-O: C[O] + Cc1[c]nncc1 | 105.3
C-H: COc1nn[c]cc1C + [H] | 109.3
C-H: COc1nnc[c]c1C + [H] | 111.8

COc1nncn1C

C-O: [CH3] + Cn1cnnc1[O] | 60.4
C-N: COC1=NN=C[N]1 + [CH3] | 77.8
C-H: [CH2]n1cnnc1OC + [H] | 95.5
C-H: [CH2]Oc1nncn1C + [H] | 99.8
C-O: C[O] + Cn1[c]nnc1 | 111.4
C-H: COc1nn[c]n1C + [H] | 117.8

COc1nnco1

C-O: [CH3] + [O]c1nnco1 | 62.9
C-H: [CH2]Oc1nnco1 + [H] | 100.7
C-O: C[O] + [c]1nnco1 | 114.4
C-H: COc1nn[c]o1 + [H] | 120.8

COc1nnn(CO)n1

C-O: [CH3] + [O]c1nnn(CO)n1 | 70.5
C-N: COC1=N[N]N=N1 + [CH2]O | 89.4
C-O: [CH2]n1nnc(OC)n1 + [OH] | 90.2
C-H: COc1nnn([CH]O)n1 + [H] | 91.1
C-H: [CH2]Oc1nnn(CO)n1 + [H] | 99.7
O-H: COc1nnn(C[O])n1 + [H] | 107.6
C-O: C[O] + OCn1n[c]nn1 | 112.2

COc1nnns1

C-O: [CH3] + [O]c1nnns1 | 70.8
C-H: [CH2]Oc1nnns1 + [H] | 100.7
C-O: C[O] + [c]1nnns1 | 107.3

COc1nnsn1

C-H: [CH2]Oc1nnsn1 + [H] | 99.9
C-O: C[O] + [c]1nnsn1 | 110.0